**Conformers, calculated (isolated molecules, atoms numbered as in the SMILES, hydrogens last, ±0.1 kcal/mol)**

O[C@H]1CCCC[C@H]1O:

conformer	shape	energy above the lowest (kcal/mol)
1	H9-O1-C2-C3 -170°; C6-C7-O8-H20 -45°; O1 on C2 axial; O8 on C7 equatorial; hydrogen bond O1-H···O8 2.23 Å	0.00
2	H9-O1-C2-C3 -76°; C6-C7-O8-H20 -71°; O1 on C2 equatorial; O8 on C7 axial; hydrogen bond O1-H···O8 2.24 Å	0.73
3	H9-O1-C2-C3 45°; C6-C7-O8-H20 174°	6.44
4	H9-O1-C2-C3 -70°; C6-C7-O8-H20 -70°	7.14

C[C@H]1C[C@@H](c2ccccc2)CCC1=O:

conformer	shape	energy above the lowest (kcal/mol)
1	C3-C4-C5-C6 62°	0.00
2	C3-C4-C5-C6 -111°	4.39
3	C3-C4-C5-C6 45°	4.91
4	C3-C4-C5-C6 -74°	6.30
5	C3-C4-C5-C6 34°	6.87

C#CCC[C@H](Cl)[C@@H]1CO1:

conformer	shape	energy above the lowest (kcal/mol)
1	C2-C3-C4-C5 -61°; C3-C4-C5-Cl6 -65°; C4-C5-C7-C8 -91°	0.00
2	C2-C3-C4-C5 -61°; C3-C4-C5-Cl6 -68°; C4-C5-C7-C8 23°	0.15
3	C2-C3-C4-C5 -60°; C3-C4-C5-Cl6 -64°; C4-C5-C7-C8 138°	0.45
4	C2-C3-C4-C5 -174°; C3-C4-C5-Cl6 -61°; C4-C5-C7-C8 -90°	0.82
5	C2-C3-C4-C5 -175°; C3-C4-C5-Cl6 -61°; C4-C5-C7-C8 141°	1.55

18
C#CCC[C@H](Cl)[C@@H]1CO1 conformer 1, 0.00 kcal/mol
C -3.12 0.13 -0.65
C -2.38 -0.47 0.09
C -1.44 -1.16 0.97
C -0.08 -0.48 0.99
C 0.60 -0.43 -0.37
Cl 0.97 -2.10 -0.92
C 1.86 0.36 -0.34
C 1.83 1.79 -0.63
O 2.33 0.86 -1.59
H -3.78 0.65 -1.30
H -1.33 -2.19 0.65
H -1.85 -1.18 1.98
H 0.58 -0.99 1.70
H -0.19 0.56 1.33
H -0.07 -0.02 -1.12
H 2.64 -0.02 0.31
H 0.88 2.25 -0.90
H 2.57 2.45 -0.20

18
C#CCC[C@H](Cl)[C@@H]1CO1 conformer 2, 0.15 kcal/mol
C 1.41 1.28 2.84
C 1.67 0.80 1.76
C 1.93 0.22 0.45
C 0.67 0.18 -0.43
C -0.44 -0.66 0.17
Cl 0.03 -2.40 0.18
C -1.76 -0.57 -0.54
C -1.89 -0.18 -1.94
O -2.20 0.74 -0.89
H 1.21 1.70 3.79
H 2.70 0.80 -0.05
H 2.32 -0.80 0.57
H 0.28 1.19 -0.56
H 0.94 -0.22 -1.41
H -0.58 -0.40 1.21
H -2.53 -1.21 -0.12
H -1.01 0.07 -2.52
H -2.75 -0.53 -2.51

18
C#CCC[C@H](Cl)[C@@H]1CO1 conformer 3, 0.45 kcal/mol
C 2.45 1.57 1.87
C 1.26 1.34 1.88
C -0.16 1.03 1.86
C -0.47 -0.16 0.94
C -0.07 0.06 -0.51
Cl -1.03 1.41 -1.20
C -0.23 -1.21 -1.30
C -0.79 -1.31 -2.64
O -1.55 -1.69 -1.49
H 3.49 1.79 1.87
H -0.72 1.90 1.52
H -0.50 0.80 2.87
H -1.54 -0.38 0.97
H 0.06 -1.04 1.30
H 0.97 0.38 -0.56
H 0.48 -1.97 -0.99
H -1.15 -0.41 -3.13
H -0.49 -2.13 -3.27

18
C#CCC[C@H](Cl)[C@@H]1CO1 conformer 4, 0.82 kcal/mol
C 1.05 -1.20 3.64
C 1.17 -1.08 2.44
C 1.29 -0.91 1.00
C 0.27 0.09 0.46
C 0.26 0.19 -1.05
Cl 1.86 0.74 -1.66
C -0.79 1.14 -1.54
C -2.13 0.65 -1.84
O -1.21 0.98 -2.88
H 0.95 -1.31 4.69
H 2.30 -0.58 0.75
H 1.14 -1.88 0.51
H -0.73 -0.21 0.78
H 0.46 1.08 0.89
H 0.10 -0.79 -1.51
H -0.66 2.17 -1.22
H -2.35 -0.40 -1.73
H -2.97 1.33 -1.74